Distorted molecules: computed positions (Å), relaxed positions (Å), forces (eV/Å, ±0.009) and work on the way back, half of force times distance (eV); atoms in the order of the SMILES, hydrogens last

## O=C(O)CC(=O)CC(F)F

atom x y z x0 y0 z0 Fx Fy Fz work
O1 1.132 -1.127 -1.694 1.132 -1.127 -1.694 0.011 -0.006 -0.002 0.000
C2 1.360 -1.470 -0.564 1.360 -1.470 -0.564 0.007 -0.030 -0.036 0.000
O3 1.954 -2.635 -0.254 1.954 -2.635 -0.254 -0.015 0.026 0.041 0.000
C4 1.032 -0.676 0.671 1.032 -0.676 0.671 -0.005 0.012 0.014 0.000
C5 0.449 0.676 0.332 0.449 0.676 0.332 0.022 0.131 -0.221 0.000
O6 0.988 1.697 0.690 0.988 1.697 0.690 0.000 -0.019 0.054 0.000
C7 -0.853 0.721 -0.445 -0.853 0.721 -0.445 0.704 1.411 -3.058 0.000
C8 -1.852 1.574 0.291 -1.852 1.574 0.291 -0.005 0.165 -0.220 0.000
F9 -2.993 1.680 -0.435 -2.993 1.680 -0.435 -0.013 -0.007 0.036 0.000
F10 -2.182 0.961 1.465 -2.182 0.961 1.465 0.029 -0.042 -0.020 0.000
H11 2.141 -3.079 -1.090 2.141 -3.079 -1.090 0.008 -0.020 -0.028 0.000
H12 0.311 -1.246 1.261 0.311 -1.246 1.261 -0.004 -0.018 0.005 0.000
H13 1.931 -0.548 1.270 1.931 -0.548 1.270 -0.012 0.007 -0.002 0.000
H14 -0.609 1.254 -1.612 -0.650 1.165 -1.418 -0.755 -1.631 3.593 0.437
H15 -1.280 -0.266 -0.601 -1.280 -0.266 -0.601 0.022 0.034 -0.170 0.000
H16 -1.489 2.572 0.523 -1.489 2.572 0.523 0.004 -0.012 0.012 0.000

Sum of the work: 0.437 eV. Energy above the relaxed shape: 0.533 eV

## C/C(=C\Cl)B(O)O

atom x y z x0 y0 z0 Fx Fy Fz work
C1 1.471 0.514 -0.871 1.379 0.489 -0.834 -4.076 -1.170 -0.361 0.195
C2 0.355 -0.025 0.129 0.398 0.010 0.199 4.460 0.702 2.283 0.188
C3 0.808 -0.303 1.412 0.761 -0.265 1.455 -1.433 0.320 -1.046 0.017
Cl4 2.423 -0.169 2.025 2.381 -0.102 2.035 -0.170 0.053 -0.494 0.003
B5 -1.113 -0.149 -0.151 -1.112 -0.175 -0.147 -1.674 -1.099 0.386 0.014
O6 -1.971 -0.593 0.876 -1.964 -0.614 0.829 -0.166 0.480 -1.446 0.028
O7 -1.487 0.045 -1.448 -1.503 0.116 -1.425 -0.722 0.148 -0.186 0.009
H8 2.324 -0.080 -0.754 2.308 -0.078 -0.784 1.204 -0.892 -0.174 -0.008
H9 0.964 0.406 -1.880 0.962 0.402 -1.834 1.234 0.476 0.956 0.020
H10 1.707 1.514 -0.598 1.633 1.537 -0.666 0.073 0.912 -0.120 0.012
H11 0.136 -0.574 2.227 0.073 -0.607 2.213 0.089 -0.089 -0.412 0.002
H12 -2.875 -0.739 0.538 -2.879 -0.709 0.562 0.741 0.121 0.432 0.006
H13 -2.424 -0.056 -1.659 -2.436 -0.004 -1.605 0.440 0.039 0.182 0.003

Sum of the work: 0.489 eV. Energy above the relaxed shape: 0.500 eV